## Computed reaction energies (isolated molecules, 298.15 K, ±0.019 to 0.05 eV)

reaction: type, heat of reaction (eV)
CC(C)C(C)CCO ⇌ C=CC(C)C(C)C + O: loss of water, 0.303
CC(C)C(C)CCO + C ⇌ CC + CCC(C)CCO: exchange of groups with methane, 0.139
CC(C)C(C)CCO ⇌ CC(C)C(C)CC=O + [H][H]: loss of hydrogen from the alcohol, 0.681
CC(C)C(C)CCO + ClCl ⇌ CC(C)C(C)(Cl)CCO + Cl: chlorination of a saturated carbon, -1.433
CC(C)C(C)CCO + ClCl ⇌ CC(CCO)C(C)(C)Cl + Cl: chlorination of a saturated carbon, -1.432
CC(C)C(C)CCO + C ⇌ CC(C)C(C)C + CCO: exchange of groups with methane, 0.081
O=[N+]([O-])c1ccc(Br)nc1 + 3 [H][H] ⇌ Nc1ccc(Br)nc1 + 2 O: reduction of the nitro group with hydrogen, -4.864
O=[N+]([O-])c1ccc(Br)nc1 + O[N+](=O)[O-] ⇌ O=[N+]([O-])c1ccc(Br)nc1[N+](=O)[O-] + O: nitration of the aromatic ring with nitric acid, -0.776
O=[N+]([O-])c1ccc(Br)nc1 + ClCl ⇌ O=[N+]([O-])c1cnc(Br)c(Cl)c1 + Cl: chlorination of the aromatic ring, -1.099
O=[N+]([O-])c1ccc(Br)nc1 + Cl ⇌ O=[N+]([O-])c1ccc(Cl)nc1 + Br: exchange of bromine for chlorine, 0.020
O=[N+]([O-])c1ccc(Br)nc1 + O[N+](=O)[O-] ⇌ O=[N+]([O-])c1cnc(Br)cc1[N+](=O)[O-] + O: nitration of the aromatic ring with nitric acid, -0.701
O=[N+]([O-])c1ccc(Br)nc1 + ClCl ⇌ O=[N+]([O-])c1cnc(Br)cc1Cl + Cl: chlorination of the aromatic ring, -0.952
O=C(CC1CC1)c1cccc(-c2ccccc2)c1 + [H][H] ⇌ CCCCC(=O)c1cccc(-c2ccccc2)c1: opening of the three-membered ring with hydrogen, -1.603
O=C(CC1CC1)c1cccc(-c2ccccc2)c1 + ClCl ⇌ O=C(CC1CC1Cl)c1cccc(-c2ccccc2)c1 + Cl: chlorination of a saturated carbon, -1.247
O=C(CC1CC1)c1cccc(-c2ccccc2)c1 + ClCl ⇌ O=C(CC1CC1)c1cccc(-c2cccc(Cl)c2)c1 + Cl: chlorination of the aromatic ring, -1.286
O=C(CC1CC1)c1cccc(-c2ccccc2)c1 + [H][H] ⇌ CC(C)CC(=O)c1cccc(-c2ccccc2)c1: opening of the three-membered ring with hydrogen, -1.673
O=C(CC1CC1)c1cccc(-c2ccccc2)c1 + CN ⇌ CN=C(CC1CC1)c1cccc(-c2ccccc2)c1 + O: imine formation with methylamine, 0.008
O=C(CC1CC1)c1cccc(-c2ccccc2)c1 + O[N+](=O)[O-] ⇌ O=C(CC1CC1)c1ccc([N+](=O)[O-])c(-c2ccccc2)c1 + O: nitration of the aromatic ring with nitric acid, -1.103
O=C(CC1CC1)c1cccc(-c2ccccc2)c1 + C ⇌ CC(=O)c1cccc(-c2ccccc2)c1 + CC1CC1: exchange of groups with methane, 0.088
O=C(CC1CC1)c1cccc(-c2ccccc2)c1 + ClCl ⇌ O=C(CC1CC1)c1ccc(Cl)c(-c2ccccc2)c1 + Cl: chlorination of the aromatic ring, -1.209
NC(O)CCF + C ⇌ CCCF + NCO: exchange of groups with methane, 0.322
NC(O)CCF + ClCl ⇌ NC(O)(Cl)CCF + Cl: chlorination of a saturated carbon, -1.487
NC(O)CCF + C ⇌ CC(N)O + CCF: exchange of groups with methane, 0.116
NC(O)CCF + ClCl ⇌ NC(O)CC(F)Cl + Cl: chlorination of a saturated carbon, -1.361
NC(O)CCF ⇌ NC=CCF + O: loss of water, 0.510
NC(O)CCF ⇌ NC(=O)CCF + [H][H]: loss of hydrogen from the alcohol, 0.067
CC(=O)CC=C(O)Cc1ccncc1 + ClCl ⇌ CC(=O)CC=C(O)Cc1ccnc(Cl)c1 + Cl: chlorination of the aromatic ring, -1.340
CC(=O)CC=C(O)Cc1ccncc1 + O[N+](=O)[O-] ⇌ CC(=O)CC=C(O)Cc1ccnc([N+](=O)[O-])c1 + O: nitration of the aromatic ring with nitric acid, -1.273
CC(=O)CC=C(O)Cc1ccncc1 + C ⇌ C=C(O)Cc1ccncc1 + CCC(C)=O: exchange of groups with methane, 0.304
CC(=O)CC=C(O)Cc1ccncc1 + C=CC=C ⇌ CC(=O)CC1CC=CCC1(O)Cc1ccncc1: Diels-Alder reaction with 1,3-butadiene, -1.546
CC(=O)CC=C(O)Cc1ccncc1 + C#N ⇌ CC(O)(C#N)CC=C(O)Cc1ccncc1: addition of hydrogen cyanide to the carbonyl group, -0.409
CC(=O)CC=C(O)Cc1ccncc1 + [H][H] ⇌ CC(=O)CCC(O)Cc1ccncc1: hydrogenation of the C=C bond, -1.014
CC(=O)CC=C(O)Cc1ccncc1 + [H][H] ⇌ CC(O)CC=C(O)Cc1ccncc1: hydrogenation of the C=O bond, -0.608
CC(=O)CC=C(O)Cc1ccncc1 + O[N+](=O)[O-] ⇌ CC(=O)CC=C(O)Cc1ccncc1[N+](=O)[O-] + O: nitration of the aromatic ring with nitric acid, -1.168
COC(=O)CNC(=O)NCOC(C)=O + O ⇌ CC(=O)OCNC(=O)NCC(=O)O + CO: hydrolysis of the C(=O)-O bond, 0.229
COC(=O)CNC(=O)NCOC(C)=O + O ⇌ CC(=O)OCN + COC(=O)CNC(=O)O: hydrolysis of the C(=O)-N bond, 0.159
COC(=O)CNC(=O)NCOC(C)=O + ClCl ⇌ COC(=O)CNC(=O)NC(Cl)OC(C)=O + Cl: chlorination of a saturated carbon, -1.144
COC(=O)CNC(=O)NCOC(C)=O + O ⇌ CC(=O)O + COC(=O)CNC(=O)NCO: hydrolysis of the C(=O)-O bond, 0.102
COC(=O)CNC(=O)NCOC(C)=O + ClCl ⇌ COC(=O)C(Cl)NC(=O)NCOC(C)=O + Cl: chlorination of a saturated carbon, -1.069
COC(=O)CNC(=O)NCOC(C)=O + O ⇌ CC(=O)OCNC(=O)O + COC(=O)CN: hydrolysis of the C(=O)-N bond, 0.177
COC(=O)CNC(=O)NCOC(C)=O + C ⇌ CC + COC(=O)CNC(=O)NCOC=O: exchange of groups with methane, 0.446
COC(=O)CNC(=O)NCOC(C)=O + C ⇌ CCNC(=O)NCOC(C)=O + COC=O: exchange of groups with methane, 0.388
CCc1ccccc1Cc1ccccc1 + C ⇌ CC + Cc1ccccc1Cc1ccccc1: exchange of groups with methane, 0.106
CCc1ccccc1Cc1ccccc1 + O[N+](=O)[O-] ⇌ CCc1ccccc1Cc1ccc([N+](=O)[O-])cc1 + O: nitration of the aromatic ring with nitric acid, -1.345
CCc1ccccc1Cc1ccccc1 + ClCl ⇌ CCc1ccccc1C(Cl)c1ccccc1 + Cl: chlorination of a saturated carbon, -1.191
CCc1ccccc1Cc1ccccc1 + ClCl ⇌ CCc1ccccc1Cc1ccccc1Cl + Cl: chlorination of the aromatic ring, -1.291
CCc1ccccc1Cc1ccccc1 + O[N+](=O)[O-] ⇌ CCc1cccc([N+](=O)[O-])c1Cc1ccccc1 + O: nitration of the aromatic ring with nitric acid, -1.177
CCc1ccccc1Cc1ccccc1 + ClCl ⇌ CC(Cl)c1ccccc1Cc1ccccc1 + Cl: chlorination of a saturated carbon, -1.317
CCc1ccccc1Cc1ccccc1 + ClCl ⇌ CCc1ccccc1Cc1ccc(Cl)cc1 + Cl: chlorination of the aromatic ring, -1.279